Electron affinities of radicals, computed (gas phase, 298.15 K, from a machine-learned potential, ±0.02 eV)

radical: anion, electron affinity (eV)
[O]Cn1cnnc1: [O-]Cn1cnnc1, 3.212
[NH]C(=O)c1nc2ccc(N)cc2[nH]1: [NH-]C(=O)c1nc2ccc(N)cc2[nH]1, 3.265
[NH]c1ccc2nc(C(N)=O)[nH]c2c1: [NH-]c1ccc2nc(C(N)=O)[nH]c2c1, 1.988
NC(=O)C1=Nc2ccc(N)cc2[N]1: NC(=O)c1nc2ccc(N)cc2[n-]1, 3.061
[NH]CNC(=O)NCO: [NH-]CNC(=O)NCO, 1.662
NC[N]C(=O)NCO: NC[N-]C(=O)NCO, 2.882
NCNC(=O)[N]CO: NCNC(=O)[N-]CO, 2.877
NCNC(=O)NC[O]: NCNC(=O)NC[O-], 2.799
COC([O])CCF: COC([O-])CCF, 2.617
[O]CCOCCl: [O-]CCOCCl, 2.422